Conformers of C[S@@](=O)CCCCC#N (calculated, gas phase, atoms numbered as in the SMILES, hydrogens last, ±0.004 eV)

conformer: shape, relative energy (eV)
- 1: C1-S2-C4-C5 174°; S2-C4-C5-C6 58°; C4-C5-C6-C7 52°; C5-C6-C7-C8 50°, 0.000
- 2: C1-S2-C4-C5 -168°; S2-C4-C5-C6 -64°; C4-C5-C6-C7 -178°; C5-C6-C7-C8 62°, 0.046
- 3: C1-S2-C4-C5 -52°; S2-C4-C5-C6 -56°; C4-C5-C6-C7 -51°; C5-C6-C7-C8 -51°, 0.050
- 4: C1-S2-C4-C5 -176°; S2-C4-C5-C6 174°; C4-C5-C6-C7 177°; C5-C6-C7-C8 -64°, 0.068
- 5: C1-S2-C4-C5 -174°; S2-C4-C5-C6 178°; C4-C5-C6-C7 180°; C5-C6-C7-C8 -178°, 0.077